**Computed proton affinities of CC(O)C1CC1 (gas phase, 298.15 K, ±0.018 eV)**

ion formed	atom	proton affinity (eV)
CC([OH2+])C1CC1	O	8.417